Conformers, calculated (isolated molecules, atoms numbered as in the SMILES, hydrogens last, from a machine-learned potential, ±0.1 kcal/mol)

NC(=O)[C@H]1CCC=C[C@H]1c1cccs1

conformer: shape | energy above the lowest (kcal/mol)
1: H15-N1-C2-O3 11°; N1-C2-C4-C5 -13°; C8-C9-C10-C11 -147° | 0.00
2: H15-N1-C2-O3 -14°; N1-C2-C4-C5 138°; C8-C9-C10-C11 31° | 1.68
3: H15-N1-C2-O3 9°; N1-C2-C4-C5 164°; C8-C9-C10-C11 -142° | 1.84
4: H15-N1-C2-O3 12°; N1-C2-C4-C5 -95°; C8-C9-C10-C11 -2° | 2.69

C#Cc1cc(CN)nc(C(C)=O)n1

1: C4-C5-C6-N7 15°; C5-C6-N7-H18 -165°; N8-C9-C10-C11 177° | 0.00
2: C4-C5-C6-N7 -180°; C5-C6-N7-H18 -58°; N8-C9-C10-C11 -179° | 0.26
3: C4-C5-C6-N7 -15°; C5-C6-N7-H18 165°; N8-C9-C10-C11 -1° | 0.67
4: C4-C5-C6-N7 -137°; C5-C6-N7-H18 64°; N8-C9-C10-C11 5° | 1.04
5: C4-C5-C6-N7 -96°; C5-C6-N7-H18 -173°; N8-C9-C10-C11 -1° | 3.41

Cc1nnc(Cc2cnccc2NCc2cccc(C#N)n2)[nH]1

1: N4-C5-C6-C7 -93°; C5-C6-C7-C8 -112°; C11-C12-N13-C14 9°; C12-N13-C14-C15 -78°; N13-C14-C15-C16 -23°; hydrogen bond N13-H···N4 2.05 Å | 0.00
2: N4-C5-C6-C7 -95°; C5-C6-C7-C8 -112°; C11-C12-N13-C14 11°; C12-N13-C14-C15 173°; N13-C14-C15-C16 -53°; hydrogen bond N13-H···N4 2.09 Å | 0.66
3: N4-C5-C6-C7 -96°; C5-C6-C7-C8 -112°; C11-C12-N13-C14 11°; C12-N13-C14-C15 171°; N13-C14-C15-C16 -55°; hydrogen bond N13-H···N4 2.10 Å | 0.67
4: N4-C5-C6-C7 124°; C5-C6-C7-C8 -101°; C11-C12-N13-C14 -17°; C12-N13-C14-C15 -167°; N13-C14-C15-C16 -157° | 3.89

CP(C)[C@H]1CC[C@H]1/N=N/c1c(N)cccc1Cl

1: C1-P2-C4-C5 -175°; C6-C7-N8-N9 -127°; N8-N9-C10-C11 11°; C10-C11-N12-H30 160°; hydrogen bond N12-H···N8 1.96 Å | 0.00
2: C1-P2-C4-C5 -35°; C6-C7-N8-N9 -108°; N8-N9-C10-C11 14°; C10-C11-N12-H30 12°; hydrogen bond N12-H···N8 1.98 Å | 0.34
3: C1-P2-C4-C5 71°; C6-C7-N8-N9 -157°; N8-N9-C10-C11 127°; C10-C11-N12-H30 17° | 3.63

CC(=O)/C=C/C=C/C=C/[SiH3]

1: C1-C2-C4-C5 0°; C4-C5-C6-C7 -180°; C6-C7-C8-C9 -180° | 0.00
2: C1-C2-C4-C5 -179°; C4-C5-C6-C7 -179°; C6-C7-C8-C9 -179° | 0.24
3: C1-C2-C4-C5 0°; C4-C5-C6-C7 180°; C6-C7-C8-C9 24° | 3.06
4: C1-C2-C4-C5 179°; C4-C5-C6-C7 179°; C6-C7-C8-C9 -26° | 3.31
5: C1-C2-C4-C5 -179°; C4-C5-C6-C7 24°; C6-C7-C8-C9 -179° | 3.47

CC(=O)/C=C/C=C/C=C\[SiH3]

1: C1-C2-C4-C5 0°; C4-C5-C6-C7 180°; C6-C7-C8-C9 178° | 0.00
2: C1-C2-C4-C5 178°; C4-C5-C6-C7 179°; C6-C7-C8-C9 178° | 0.30
3: C1-C2-C4-C5 0°; C4-C5-C6-C7 179°; C6-C7-C8-C9 -37° | 2.96
4: C1-C2-C4-C5 1°; C4-C5-C6-C7 -18°; C6-C7-C8-C9 178° | 3.16
5: C1-C2-C4-C5 -179°; C4-C5-C6-C7 -20°; C6-C7-C8-C9 179° | 3.35